Bond strengths of C=CC1CCC(=O)C(C(=O)O)C1 (calculated, gas phase, 298.15 K, ±0.5 kcal/mol)

bond: radicals formed; bond dissociation enthalpy (kcal/mol)
- C-C: C=CC1C[CH]C(=O)CC1 + O=[C]O; 82.3
- C-H: C=C[C]1CCC(=O)C(C(=O)O)C1 + [H]; 84.1
- C-H: C=CC1CCC(=O)[C](C(=O)O)C1 + [H]; 85.9
- C-H: C=CC1C[CH]C(=O)C(C(=O)O)C1 + [H]; 90.3
- C-H: C=CC1[CH]CC(=O)C(C(=O)O)C1 + [H]; 99.6
- C-H: C=CC1[CH]C(C(=O)O)C(=O)CC1 + [H]; 99.7
- C-C: [CH]=C + O=C(O)C1C[CH]CCC1=O; 99.9
- C-H: C=[C]C1CCC(=O)C(C(=O)O)C1 + [H]; 108.0
- C-O: C=CC1CCC(=O)C([C]=O)C1 + [OH]; 109.1
- O-H: C=CC1CCC(=O)C(C([O])=O)C1 + [H]; 110.5
- C-H: [CH]=CC1CCC(=O)C(C(=O)O)C1 + [H]; 110.8